# Calculated vibrations of CN/C(=N/OC)c1cnncc1N, C7H11N5O (gas phase, harmonic)

Vibrational wavenumbers, cm⁻¹: 50, 78, 93, 137, 154, 176, 194, 208, 233, 289, 316, 332, 373, 425, 441, 479, 508, 541, 555, 625, 644, 675, 693, 781, 792, 889, 911, 962, 965, 1017, 1047, 1108, 1120, 1154, 1187, 1194, 1197, 1227, 1230, 1305, 1329, 1368, 1404, 1462, 1467, 1486, 1486, 1488, 1509, 1520, 1543, 1601, 1629, 1669, 1678, 3032, 3037, 3111, 3113, 3149, 3152, 3161, 3190, 3520, 3621, 3653
Zero-point energy: 506.5 kJ/mol
Entropy at 298.15 K (vibrations below 60 cm^-1 counted as 60): 464.9 J/(mol K)
Rotational constants (GHz): 1.127, 0.626, 0.471